# Computed vibrations of CC(C)[C@@H]1c2cncnc2C[C@H]1[C@H](O)N(C)C, C13H21N3O (isolated molecules, harmonic)

Harmonic vibrations (cm^-1): 28, 58, 77, 81, 99, 118, 147, 207, 214, 241, 248, 264, 271, 272, 273, 292, 295, 318, 359, 392, 421, 444, 474, 498, 536, 562, 598, 625, 663, 731, 756, 824, 844, 873, 890, 915, 931, 946, 951, 975, 986, 1004, 1027, 1034, 1066, 1070, 1084, 1118, 1120, 1131, 1152, 1165, 1185, 1189, 1211, 1213, 1217, 1228, 1263, 1265, 1296, 1314, 1318, 1330, 1345, 1347, 1370, 1388, 1399, 1408, 1424, 1432, 1440, 1446, 1477, 1480, 1486, 1488, 1494, 1502, 1504, 1510, 1514, 1519, 1527, 1611, 1632, 2940, 2997, 3003, 3010, 3029, 3032, 3059, 3059, 3074, 3088, 3092, 3101, 3106, 3111, 3113, 3122, 3129, 3149, 3160, 3190, 3841
Zero-point energy: 872.3 kJ/mol
Entropy at 298.15 K (vibrations below 60 cm^-1 counted as 60): 544.9 J/(mol K)
Rotational constants (GHz): 0.677, 0.357, 0.295